**Calculated conformers of CC(=O)OCC(=O)C(=O)CC1CCC1 (isolated molecules, atoms numbered as in the SMILES, hydrogens last, machine-learned potential, ±0.004 eV)**

conformer,shape,energy above the lowest (eV)
1,C1-C2-O4-C5 -177°; C2-O4-C5-C6 66°; O4-C5-C6-O7 18°; C5-C6-C8-O9 -20°; C6-C8-C10-C11 -67°,0.000
2,C1-C2-O4-C5 176°; C2-O4-C5-C6 -73°; O4-C5-C6-O7 -3°; C5-C6-C8-O9 8°; C6-C8-C10-C11 -175°,0.008
3,C1-C2-O4-C5 -176°; C2-O4-C5-C6 72°; O4-C5-C6-O7 4°; C5-C6-C8-O9 -8°; C6-C8-C10-C11 -176°,0.008
4,C1-C2-O4-C5 -176°; C2-O4-C5-C6 73°; O4-C5-C6-O7 3°; C5-C6-C8-O9 -6°; C6-C8-C10-C11 80°,0.023
5,C1-C2-O4-C5 -176°; C2-O4-C5-C6 72°; O4-C5-C6-O7 5°; C5-C6-C8-O9 -4°; C6-C8-C10-C11 96°,0.031